Tautomers (calculated, isolated molecules, 298.15 K, ±0.6 kcal/mol)

tautomer A	tautomer B	ΔH (A to B) (kcal/mol)	ΔG (A to B) (kcal/mol)
C=CC(=O)Cc1ccc(C#N)cc1	C=CC(O)=Cc1ccc(C#N)cc1	4.3	4.2
C=CC(=O)Cc1ccc(F)cc1	C=CC(O)=Cc1ccc(F)cc1	4.7	5.0
C=CC(=O)Cc1ccc([N+](=O)[O-])cc1	C=CC(O)=Cc1ccc([N+](=O)[O-])cc1	4.5	4.8